Tautomers, calculated (isolated molecules, 298.15 K, ±1.4 kJ/mol)

tautomer A	tautomer B	ΔH (A to B) (kJ/mol)	ΔG (A to B) (kJ/mol)	B at equilibrium (%)
Nc1cncnn1	N=c1cncn[nH]1	32.9	32.8	<1